Relaxed molecules: computed positions (Å); atoms in the order of the SMILES, hydrogens last

**C=C[C@@H](CC)N/C=C/CN**

atom x y z
C1 1.638 0.343 -1.759
C2 1.587 0.614 -0.457
C3 0.917 -0.248 0.576
C4 1.919 -0.773 1.601
C5 2.997 -1.657 0.992
N6 -0.130 0.465 1.292
C7 -1.283 0.889 0.649
C8 -1.743 0.497 -0.546
C9 -3.065 0.955 -1.070
N10 -3.962 -0.190 -1.258
H11 1.175 -0.551 -2.160
H12 2.135 1.000 -2.456
H13 2.051 1.520 -0.076
H14 0.450 -1.101 0.077
H15 1.360 -1.326 2.358
H16 2.381 0.080 2.107
H17 2.553 -2.516 0.488
H18 3.670 -2.030 1.761
H19 3.588 -1.111 0.258
H20 0.221 1.117 1.976
H21 -1.871 1.581 1.242
H22 -1.185 -0.192 -1.165
H23 -3.467 1.721 -0.396
H24 -2.939 1.423 -2.048
H25 -4.142 -0.627 -0.363
H26 -4.855 0.117 -1.624

Bonds of each atom but hydrogen, with their lengths:
C1: C2 1.331, H11 1.084, H12 1.079
C2: C1 1.331, C3 1.503, H13 1.087
C3: C2 1.503, C4 1.527, N6 1.455, H14 1.093
C4: C3 1.527, C5 1.521, H15 1.091, H16 1.094
C5: C4 1.521, H17 1.090, H18 1.088, H19 1.089
N6: C3 1.455, C7 1.387, H20 1.008
C7: N6 1.387, C8 1.339, H21 1.085
C8: C7 1.339, C9 1.494, H22 1.081
C9: C8 1.494, N10 1.467, H23 1.097, H24 1.092
N10: C9 1.467, H25 1.012, H26 1.013

Angles: C1–C2–C3 125°, C2–C3–C4 111°, C2–C3–N6 112°, C4–C3–N6 108°, C3–C4–C5 113°, C3–N6–C7 121°, N6–C7–C8 128°, C7–C8–C9 122°, C8–C9–N10 110°

C3 [C@@H]: H14, C4, N6 clockwise seen from C2
C7=C8 E: N6 and C9 on opposite sides

**C=C/C=C(/C=O)C(=O)C=C**

atom x y z
C1 -2.532 -2.046 -1.196
C2 -1.516 -1.457 -0.550
C3 -0.719 -0.439 -1.199
C4 0.319 0.256 -0.680
C5 0.959 1.245 -1.566
O6 1.925 1.917 -1.283
C7 0.814 0.048 0.719
O8 0.842 -1.068 1.202
C9 1.212 1.251 1.495
C10 1.627 1.129 2.756
H11 -2.775 -1.781 -2.216
H12 -3.137 -2.805 -0.720
H13 -1.262 -1.737 0.461
H14 -1.011 -0.193 -2.217
H15 0.492 1.319 -2.565
H16 1.154 2.212 1.007
H17 1.696 0.152 3.214
H18 1.909 1.994 3.338

Bonds of each atom but hydrogen, with their lengths:
C1: C2 1.340, H11 1.082, H12 1.081
C2: C1 1.340, C3 1.447, H13 1.079
C3: C2 1.447, C4 1.353, H14 1.087
C4: C3 1.353, C5 1.474, C7 1.498
C5: C4 1.474, O6 1.210, H15 1.105
O6: C5 1.210
C7: C4 1.498, O8 1.216, C9 1.486
O8: C7 1.216
C9: C7 1.486, C10 1.333, H16 1.079
C10: C9 1.333, H17 1.081, H18 1.080

Angles: C1–C2–C3 121°, C2–C3–C4 128°, C3–C4–C5 117°, C3–C4–C7 123°, C5–C4–C7 121°, C4–C5–O6 125°, C4–C7–O8 120°, C4–C7–C9 118°, O8–C7–C9 122°, C7–C9–C10 120°

C3=C4 Z: C2 and C7 on the same side